## Reaction energies (computed, gas phase, 298.15 K, from a machine-learned potential, ±0.03 eV)

reaction	ΔH (eV)
CN(C)c1cccc(NCC2CC2)c1 + hydrogen ([H][H]) ⇌ CCCCNc1cccc(N(C)C)c1	-1.535
CN(C)c1cccc(NCC2CC2)c1 + chlorine (ClCl) ⇌ CN(C)c1cccc(NCC2(Cl)CC2)c1 + hydrogen chloride (Cl)	-1.299
CN(C)c1cccc(NCC=O)c1 + hydroxylamine (NO) ⇌ CN(C)c1cccc(NCC=NO)c1 + water (O)	-0.511
CN(C)c1cccc(NCC=O)c1 + methanol (CO) ⇌ COC(O)CNc1cccc(N(C)C)c1	-0.579
CN(C)c1cccc(NCCN)c1 + chlorine (ClCl) ⇌ CN(C)c1cccc(NCC(N)Cl)c1 + hydrogen chloride (Cl)	-1.528
CN(C)c1cccc(NCCN)c1 + chlorine (ClCl) ⇌ CN(C)c1cc(Cl)cc(NCCN)c1 + hydrogen chloride (Cl)	-1.335
CN(C)c1cccc(NCCc2ccccc2)c1 + nitric acid (O[N+](=O)[O-]) ⇌ CN(C)c1ccc([N+](=O)[O-])c(NCCc2ccccc2)c1 + water (O)	-1.524
CN(C)c1cccc(NCCc2ccccc2)c1 + methane (C) ⇌ CCNc1cccc(N(C)C)c1 + toluene (Cc1ccccc1)	0.195
CN(C)c1cccc(NCCl)c1 + chlorine (ClCl) ⇌ CN(C)c1cc(NCCl)ccc1Cl + hydrogen chloride (Cl)	-1.176
CN(C)c1cccc(NCCl)c1 + water (O) ⇌ CN(C)c1cccc(NCO)c1 + hydrogen chloride (Cl)	0.187
CN(C)c1cccc(NCF)c1 + chlorine (ClCl) ⇌ CN(C)c1cc(NCF)ccc1Cl + hydrogen chloride (Cl)	-1.168
CN(C)c1cccc(NCF)c1 + nitric acid (O[N+](=O)[O-]) ⇌ CN(C)c1cc(NCF)ccc1[N+](=O)[O-] + water (O)	-1.086